Conformers, computed (isolated molecules, atoms numbered as in the SMILES, hydrogens last, ±0.4 kJ/mol)

C[Si](C)(C)CS(=O)(=O)c1ncn[nH]1

{"conformer": "1", "shape": "C1-Si2-C5-S6 45°; Si2-C5-S6-O7 55°; C5-S6-C9-N10 -54°", "relative_energy_kj_per_mol": 0.0}
{"conformer": "2", "shape": "C1-Si2-C5-S6 -48°; Si2-C5-S6-O7 -37°; C5-S6-C9-N10 47°", "relative_energy_kj_per_mol": 2.5}
{"conformer": "3", "shape": "C1-Si2-C5-S6 180°; Si2-C5-S6-O7 66°; C5-S6-C9-N10 0°", "relative_energy_kj_per_mol": 7.1}

C[Si](C)(C)CS[C@@H]1CNCO[C@@H]1NCn1nnc(F)n1

{"conformer": "1", "shape": "C1-Si2-C5-S6 64°; Si2-C5-S6-C7 -171°; C5-S6-C7-C8 -68°; O11-C12-N13-C14 82°; C12-N13-C14-N15 73°; S6 on C7 equatorial; N13 on C12 axial", "relative_energy_kj_per_mol": 0.0}
{"conformer": "2", "shape": "C1-Si2-C5-S6 54°; Si2-C5-S6-C7 153°; C5-S6-C7-C8 64°; O11-C12-N13-C14 81°; C12-N13-C14-N15 73°", "relative_energy_kj_per_mol": 20.1}
{"conformer": "3", "shape": "C1-Si2-C5-S6 179°; Si2-C5-S6-C7 180°; C5-S6-C7-C8 -77°; O11-C12-N13-C14 59°; C12-N13-C14-N15 98°; S6 on C7 equatorial; N13 on C12 axial", "relative_energy_kj_per_mol": 24.3}
{"conformer": "4", "shape": "C1-Si2-C5-S6 63°; Si2-C5-S6-C7 88°; C5-S6-C7-C8 -146°; O11-C12-N13-C14 69°; C12-N13-C14-N15 -61°; S6 on C7 equatorial; N13 on C12 axial", "relative_energy_kj_per_mol": 27.5}
{"conformer": "5", "shape": "C1-Si2-C5-S6 -176°; Si2-C5-S6-C7 87°; C5-S6-C7-C8 -171°; O11-C12-N13-C14 -65°; C12-N13-C14-N15 63°", "relative_energy_kj_per_mol": 31.7}

C[Si](C)(C)CS[C@@H]1CNCO[C@H]1NCn1nnc(F)n1

{"conformer": "1", "shape": "C1-Si2-C5-S6 -59°; Si2-C5-S6-C7 174°; C5-S6-C7-C8 71°; O11-C12-N13-C14 -76°; C12-N13-C14-N15 -66°; S6 on C7 equatorial; N13 on C12 equatorial", "relative_energy_kj_per_mol": 0.0}
{"conformer": "2", "shape": "C1-Si2-C5-S6 -62°; Si2-C5-S6-C7 175°; C5-S6-C7-C8 -154°; O11-C12-N13-C14 48°; C12-N13-C14-N15 113°; S6 on C7 equatorial; N13 on C12 equatorial", "relative_energy_kj_per_mol": 9.9}
{"conformer": "3", "shape": "C1-Si2-C5-S6 -59°; Si2-C5-S6-C7 -87°; C5-S6-C7-C8 -88°; O11-C12-N13-C14 -64°; C12-N13-C14-N15 -66°; S6 on C7 equatorial; N13 on C12 equatorial", "relative_energy_kj_per_mol": 15.8}
{"conformer": "4", "shape": "C1-Si2-C5-S6 -61°; Si2-C5-S6-C7 176°; C5-S6-C7-C8 -169°; O11-C12-N13-C14 -67°; C12-N13-C14-N15 -61°; S6 on C7 axial; N13 on C12 axial", "relative_energy_kj_per_mol": 18.8}
{"conformer": "5", "shape": "C1-Si2-C5-S6 -174°; Si2-C5-S6-C7 -171°; C5-S6-C7-C8 -74°; O11-C12-N13-C14 -67°; C12-N13-C14-N15 62°; S6 on C7 axial; N13 on C12 axial", "relative_energy_kj_per_mol": 19.4}

C[Si](C)(C)CSC[Si@@](C)(CF)c1ccccn1

{"conformer": "1", "shape": "C1-Si2-C5-S6 178°; Si2-C5-S6-C7 -171°; C5-S6-C7-Si8 90°; S6-C7-Si8-C9 63°; C7-Si8-C10-F11 -172°", "relative_energy_kj_per_mol": 0.0}
{"conformer": "2", "shape": "C1-Si2-C5-S6 -61°; Si2-C5-S6-C7 -180°; C5-S6-C7-Si8 179°; S6-C7-Si8-C9 52°; C7-Si8-C10-F11 -59°", "relative_energy_kj_per_mol": 0.6}
{"conformer": "3", "shape": "C1-Si2-C5-S6 173°; Si2-C5-S6-C7 166°; C5-S6-C7-Si8 -93°; S6-C7-Si8-C9 -66°; C7-Si8-C10-F11 60°", "relative_energy_kj_per_mol": 1.8}
{"conformer": "4", "shape": "C1-Si2-C5-S6 180°; Si2-C5-S6-C7 180°; C5-S6-C7-Si8 -172°; S6-C7-Si8-C9 -169°; C7-Si8-C10-F11 -178°", "relative_energy_kj_per_mol": 2.1}
{"conformer": "5", "shape": "C1-Si2-C5-S6 59°; Si2-C5-S6-C7 -87°; C5-S6-C7-Si8 165°; S6-C7-Si8-C9 -179°; C7-Si8-C10-F11 -57°", "relative_energy_kj_per_mol": 2.9}

C[Si](C)(C)CSc1ccccc1

{"conformer": "1", "shape": "C1-Si2-C5-S6 -56°; Si2-C5-S6-C7 -179°; C5-S6-C7-C8 -178°", "relative_energy_kj_per_mol": 0.0}
{"conformer": "2", "shape": "C1-Si2-C5-S6 -57°; Si2-C5-S6-C7 -72°; C5-S6-C7-C8 138°", "relative_energy_kj_per_mol": 4.6}
{"conformer": "3", "shape": "C1-Si2-C5-S6 62°; Si2-C5-S6-C7 -73°; C5-S6-C7-C8 138°", "relative_energy_kj_per_mol": 4.6}
{"conformer": "4", "shape": "C1-Si2-C5-S6 63°; Si2-C5-S6-C7 75°; C5-S6-C7-C8 40°", "relative_energy_kj_per_mol": 4.7}

C[Si](C)(C)C[Si@@](C)([C@@H](F)CNC(=O)O)[C@H]1CO1

{"conformer": "1", "shape": "C1-Si2-C5-Si6 45°; Si2-C5-Si6-C7 47°; C5-Si6-C8-F9 -57°; Si6-C8-C10-N11 -64°; C8-C10-N11-C12 101°", "relative_energy_kj_per_mol": 0.0}
{"conformer": "2", "shape": "C1-Si2-C5-Si6 73°; Si2-C5-Si6-C7 -48°; C5-Si6-C8-F9 53°; Si6-C8-C10-N11 177°; C8-C10-N11-C12 -77°", "relative_energy_kj_per_mol": 2.8}
{"conformer": "3", "shape": "C1-Si2-C5-Si6 49°; Si2-C5-Si6-C7 33°; C5-Si6-C8-F9 -175°; Si6-C8-C10-N11 -55°; C8-C10-N11-C12 108°", "relative_energy_kj_per_mol": 3.5}
{"conformer": "4", "shape": "C1-Si2-C5-Si6 159°; Si2-C5-Si6-C7 -65°; C5-Si6-C8-F9 -55°; Si6-C8-C10-N11 -59°; C8-C10-N11-C12 113°", "relative_energy_kj_per_mol": 6.5}
{"conformer": "5", "shape": "C1-Si2-C5-Si6 74°; Si2-C5-Si6-C7 85°; C5-Si6-C8-F9 -50°; Si6-C8-C10-N11 -61°; C8-C10-N11-C12 108°", "relative_energy_kj_per_mol": 7.2}